Geometry (calculated, gas phase, Å, at the energy minimum):

CO[C@@H]1C[C@H]2S[C@@H](C(N)=O)C[C@@H]12, C8H13NO2S:

Rotational constants (GHz): 1.132, 0.691, 0.566

25
CO[C@@H]1C[C@H]2S[C@@H](C(N)=O)C[C@@H]12 C8H13NO2S
C -2.7332 -0.2677 -1.6890
O -2.3609 0.0515 -0.3654
C -0.9886 -0.1470 -0.1568
C -0.5198 -1.6105 0.0315
C 0.1160 -1.2108 1.3834
S 1.9059 -0.9278 1.4295
C 1.7857 0.8255 0.9604
C 1.9614 1.1510 -0.5266
N 2.4550 0.1700 -1.3123
O 1.6918 2.2638 -0.9410
C 0.4320 1.3036 1.4972
C -0.5690 0.1832 1.2859
H -2.5090 -1.3125 -1.9233
H -3.8036 -0.1064 -1.7724
H -2.2120 0.3735 -2.4059
H -0.4145 0.3979 -0.9137
H -1.3741 -2.2725 0.1730
H 0.1507 -2.0262 -0.7173
H -0.1358 -1.8377 2.2339
H 2.6014 1.3466 1.4628
H 2.6536 -0.7366 -0.9294
H 2.6451 0.3818 -2.2742
H 0.1387 2.2205 0.9872
H 0.5316 1.5113 2.5620
H -1.4482 0.2756 1.9208

CO[C@@H]1C[C@@H]2S[C@@H](O)CC[C@@]2(Cc2ncc(C#N)cn2)C1, C15H19N3O2S:

Rotational constants (GHz): 0.429, 0.197, 0.148

40
CO[C@@H]1C[C@@H]2S[C@@H](O)CC[C@@]2(Cc2ncc(C#N)cn2)C1 C15H19N3O2S
C 1.9016 -0.1523 -3.4192
O 0.5356 -0.2428 -3.0820
C 0.2342 -1.3657 -2.2692
C -1.3020 -1.4467 -2.1590
C -1.5602 -1.5314 -0.6601
S -3.2190 -1.0849 -0.1182
C -2.9206 -1.4013 1.6534
O -2.7464 -2.7799 1.9177
C -1.7003 -0.6772 2.2000
C -0.3925 -1.0183 1.4817
C -0.4380 -0.7041 -0.0114
C -0.6288 0.8079 -0.2853
C 0.3911 1.6541 0.4064
N 1.5912 1.7893 -0.1811
C 2.4909 2.5375 0.4453
C 2.2169 3.1624 1.6597
C 3.1909 3.9690 2.3252
N 3.9816 4.6219 2.8632
C 0.9439 2.9623 2.1890
N 0.0357 2.2158 1.5735
C 0.7511 -1.2414 -0.8175
H 2.2548 -1.0855 -3.8693
H 2.5193 0.0824 -2.5494
H 1.9962 0.6521 -4.1431
H 0.6529 -2.2575 -2.7475
H -1.7191 -2.2934 -2.6995
H -1.7209 -0.5359 -2.5872
H -1.4023 -2.5630 -0.3346
H -3.8209 -1.0236 2.1445
H -3.4667 -3.2511 1.4909
H -1.8835 0.3962 2.1615
H -1.6122 -0.9545 3.2521
H -0.1869 -2.0845 1.6003
H 0.4261 -0.4824 1.9674
H -1.6159 1.1191 0.0487
H -0.5422 0.9863 -1.3558
H 3.4585 2.6505 -0.0273
H 0.6580 3.4177 3.1285
H 1.0116 -2.2343 -0.4429
H 1.6363 -0.6128 -0.7492

CO[C@@H]1C[C@@H]2S[C@@H](O)CC[C@]2(Cc2ncc(C#N)cn2)C1, C15H19N3O2S:

Rotational constants (GHz): 0.418, 0.178, 0.144

40
CO[C@@H]1C[C@@H]2S[C@@H](O)CC[C@]2(Cc2ncc(C#N)cn2)C1 C15H19N3O2S
C -0.6852 -3.2729 -2.3190
O 0.4018 -2.7997 -1.5562
C 0.8758 -1.5388 -2.0047
C 2.2456 -1.2953 -1.3547
C 2.1552 0.0971 -0.7251
S 3.3385 0.4633 0.5910
C 2.6382 -0.5851 1.9167
O 3.3462 -0.3228 3.1027
C 1.1800 -0.2712 2.1477
C 0.3372 -0.5807 0.9146
C 0.6731 0.2544 -0.3306
C 0.3413 1.7435 -0.1369
C -1.0797 1.9876 0.2572
N -1.3357 2.1579 1.5630
C -2.6021 2.3534 1.9093
C -3.6287 2.3790 0.9676
C -4.9906 2.5894 1.3458
N -6.0950 2.7574 1.6509
C -3.2594 2.1923 -0.3633
N -1.9966 1.9986 -0.7226
C -0.0132 -0.3580 -1.5609
H -0.4079 -3.3710 -3.3733
H -0.9506 -4.2500 -1.9260
H -1.5544 -2.6139 -2.2475
H 0.9488 -1.5696 -3.0967
H 2.3933 -2.0622 -0.5962
H 3.0710 -1.3674 -2.0591
H 2.3797 0.8495 -1.4866
H 2.7519 -1.6322 1.6214
H 4.2635 -0.5760 2.9733
H 0.8382 -0.8849 2.9840
H 1.0850 0.7722 2.4488
H 0.4433 -1.6378 0.6609
H -0.7181 -0.4378 1.1559
H 0.5297 2.2601 -1.0790
H 0.9927 2.1618 0.6283
H -2.8119 2.4947 2.9615
H -4.0030 2.2035 -1.1499
H -0.0628 0.3873 -2.3570
H -1.0354 -0.6758 -1.3554

CO[C@@H]1C[C@@H]2S[C@H](O)CC[C@]2(Cc2ncc(C#N)cn2)C1, C15H19N3O2S:

Rotational constants (GHz): 0.471, 0.172, 0.148

40
CO[C@@H]1C[C@@H]2S[C@H](O)CC[C@]2(Cc2ncc(C#N)cn2)C1 C15H19N3O2S
C 1.8205 3.0071 1.6804
O 2.2748 1.7936 1.1243
C 1.7785 0.6505 1.8101
C 2.5862 -0.5615 1.3237
C 1.5638 -1.5485 0.7407
S 2.1880 -2.6980 -0.5080
C 2.2369 -1.6447 -1.9962
O 3.3687 -0.8080 -2.0824
C 0.9365 -0.8767 -2.1790
C 0.6181 0.0399 -1.0036
C 0.3555 -0.6880 0.3218
C -0.9053 -1.5684 0.2588
C -2.1439 -0.8087 -0.0909
N -2.8130 -0.2317 0.9187
C -3.9031 0.4570 0.6034
C -4.3407 0.5843 -0.7133
C -5.5150 1.3275 -1.0468
N -6.4646 1.9309 -1.3201
C -3.5758 -0.0507 -1.6895
N -2.4850 -0.7443 -1.3869
C 0.3118 0.3260 1.4737
H 2.3014 3.8104 1.1296
H 0.7364 3.1179 1.5942
H 2.0959 3.0788 2.7369
H 1.8984 0.8205 2.8847
H 3.2955 -0.2213 0.5725
H 3.1694 -1.0247 2.1168
H 1.2266 -2.2136 1.5408
H 2.3566 -2.3709 -2.7983
H 3.2387 -0.0529 -1.5038
H 0.1219 -1.5817 -2.3423
H 1.0370 -0.2783 -3.0864
H 1.4272 0.7580 -0.8502
H -0.2561 0.6447 -1.2524
H -0.7564 -2.3605 -0.4736
H -1.0517 -2.0226 1.2392
H -4.4499 0.9200 1.4149
H -3.8557 0.0040 -2.7336
H -0.1643 -0.1348 2.3423
H -0.2635 1.2195 1.2299

CO[C@@H]1C[C@@H]2SCC[C@@H](S(C)(=O)=O)[C@]2(C)[C@H]1[N+](=O)[O-], C11H19NO5S2:

Rotational constants (GHz): 0.372, 0.311, 0.270

38
CO[C@@H]1C[C@@H]2SCC[C@@H](S(C)(=O)=O)[C@]2(C)[C@H]1[N+](=O)[O-] C11H19NO5S2
C -0.0113 2.8107 -2.3083
O 0.4361 1.6329 -1.6665
C -0.4250 0.5346 -1.9241
C -1.7370 0.6061 -1.1211
C -1.7679 -0.6648 -0.2652
S -2.8082 -0.5759 1.1988
C -1.7862 0.5407 2.1716
C -0.3771 -0.0020 2.3313
C 0.3689 -0.1034 0.9966
S 2.0869 -0.5412 1.3778
C 2.7798 1.0111 1.8688
O 2.0940 -1.4156 2.5147
O 2.7721 -0.9401 0.1810
C -0.2841 -1.0616 -0.0378
C -0.1422 -2.5261 0.3585
C 0.3116 -0.7175 -1.4313
N 0.0629 -1.8577 -2.3687
O -1.0524 -1.9468 -2.8753
O 0.9727 -2.6468 -2.5449
H -0.0728 2.6602 -3.3892
H 0.7158 3.5877 -2.0936
H -0.9916 3.1240 -1.9398
H -0.6108 0.4656 -2.9981
H -2.6190 0.6662 -1.7537
H -1.7137 1.4990 -0.4948
H -2.2154 -1.4668 -0.8519
H -2.2736 0.6183 3.1420
H -1.7789 1.5370 1.7251
H 0.1807 0.6584 2.9988
H -0.4062 -0.9791 2.8096
H 0.4493 0.8895 0.5441
H 2.2576 1.4016 2.7370
H 2.7377 1.6976 1.0277
H 3.8130 0.7864 2.1241
H -0.6897 -3.1594 -0.3396
H -0.5612 -2.6902 1.3490
H 0.8990 -2.8419 0.3616
H 1.3863 -0.5906 -1.4142

CO[C@@H]1C[C@H]2SCC[C@@H](S(C)(=O)=O)[C@@]2(C)[C@@H]1[N+](=O)[O-], C11H19NO5S2:

Rotational constants (GHz): 0.400, 0.326, 0.252

38
CO[C@@H]1C[C@H]2SCC[C@@H](S(C)(=O)=O)[C@@]2(C)[C@@H]1[N+](=O)[O-] C11H19NO5S2
C -2.0691 0.3523 3.2327
O -0.6723 0.1254 3.1236
C -0.2750 -0.1847 1.8165
C 1.1570 -0.7293 1.8075
C 1.8650 -0.0882 0.5968
S 2.9197 -1.1503 -0.4010
C 1.6930 -2.3285 -1.0337
C 0.2680 -1.7787 -1.0169
C 0.2107 -0.2811 -1.3331
S -1.4651 0.1495 -1.8205
C -1.6567 -0.5935 -3.4146
O -1.5534 1.5688 -2.0092
O -2.3714 -0.4990 -0.9118
C 0.7832 0.6702 -0.2287
C 1.3767 1.8951 -0.9217
C -0.2669 1.0203 0.8545
N 0.1457 2.2353 1.6399
O -0.6731 3.1352 1.7302
O 1.2517 2.2430 2.1591
H -2.6300 -0.5145 2.8738
H -2.3783 1.2360 2.6712
H -2.2766 0.5099 4.2861
H -0.9819 -0.9029 1.3875
H 1.1660 -1.8169 1.7648
H 1.6455 -0.4272 2.7309
H 2.5599 0.6642 0.9623
H 2.0017 -2.5510 -2.0545
H 1.7373 -3.2545 -0.4632
H -0.2046 -1.9693 -0.0592
H -0.3166 -2.3374 -1.7481
H 0.8066 -0.0920 -2.2307
H -0.9126 -0.1847 -4.0920
H -2.6543 -0.2979 -3.7324
H -1.5932 -1.6745 -3.3468
H 2.1866 1.5677 -1.5745
H 0.6258 2.4089 -1.5173
H 1.7950 2.5905 -0.1974
H -1.2440 1.2837 0.4697